Enthalpies of isomers of C11H7ClN2O2 (calculated, gas phase, 298.15 K, from a machine-learned potential, ±0.03 eV)

| isomer | enthalpy above the lowest of these (eV) |
| --- | --- |
| N#Cc1ccc([C@@H]2C(=O)NC(=O)[C@H]2Cl)cc1 | 0.000 |
| O=[N+]([O-])c1ccc(-c2cccnc2Cl)cc1 | 3.289 |
| O=[N+]([O-])c1ccc(-c2ncccc2Cl)cc1 | 3.334 |
| O=[N+]([O-])c1cccnc1-c1ccc(Cl)cc1 | 3.488 |